## Star of single atoms of N, N20, computed

Start (Å):
N -0.42 3.74 -0.01
N -0.95 2.26 -0.12
N -1.48 0.98 0.08
N -1.83 -0.51 0.02
N -2.33 -1.89 0.05
N -2.77 -3.30 -0.07
N -1.43 -2.98 0.05
N -0.01 -2.12 0.08
N 1.01 -1.10 -0.08
N 2.35 -0.28 -0.08
N 3.44 0.57 0.03
N 4.74 1.47 -0.06
N 2.09 1.55 -0.00
N 0.66 1.50 0.07
N -2.14 1.63 0.04
N -3.64 1.65 -0.05
N -3.42 0.50 0.00
N 1.24 -2.97 0.06
N 2.56 -3.85 -0.04
N 2.35 -1.91 0.08

Relaxed: N6, 2 N3 and 4 N2
Energy released: 1393 kcal/mol, ±2%

Relaxed positions (Å):
N -0.86 4.77 -0.91
N -1.93 4.29 -0.98
N -0.87 1.36 -0.86
N -0.68 0.44 -0.29
N -1.89 -2.44 0.47
N -1.63 -2.55 -0.71
N -1.85 -3.89 -0.09
N -0.52 -4.38 0.17
N 1.47 -1.67 1.40
N 4.76 1.12 0.41
N 5.20 0.03 0.31
N 5.63 -1.06 0.20
N 2.39 3.81 0.39
N 1.96 2.85 0.07
N -3.00 3.79 -1.05
N -5.07 0.87 -0.93
N -4.11 0.36 -0.86
N -0.61 -5.35 0.94
N -0.56 -6.26 1.62
N 2.22 -1.18 0.77

Heated to 2200 K, 1.5 ps at each temperature: 2 N3 and 7 N2